Computed positions (Å) and forces (kcal/mol/Å, ±0.2), a distorted molecule. Atoms in the order of the SMILES, hydrogens last

N#CCC(O)(O)c1ccc([N+](=O)[O-])cc1

Energy above the relaxed shape: 186.5 kcal/mol

23
positions, forces
N -1.677 4.606 -0.540 -219.0 401.7 110.9
C -1.188 3.728 -0.797 241.9 -457.0 -107.8
C -0.574 2.296 -0.906 -9.6 44.8 -0.9
C -1.008 1.421 0.274 75.1 -53.3 -13.5
O -2.227 0.961 0.060 -21.1 51.1 -152.4
O -0.847 2.022 1.477 274.1 -545.7 11.7
C -0.129 0.081 0.278 -126.2 61.0 -109.3
C -0.596 -0.914 -0.756 19.3 25.5 27.1
C 0.195 -2.028 -0.810 -89.7 -19.7 -48.4
C 1.275 -2.196 0.063 -121.5 -272.2 -279.4
N 2.035 -3.493 -0.119 -188.8 32.6 -159.8
O 1.639 -4.230 -1.068 23.1 12.8 36.4
O 2.888 -3.618 0.579 183.0 -57.7 132.6
C 1.665 -1.443 0.842 47.4 347.0 258.5
C 0.879 -0.057 1.023 158.5 -92.9 89.9
H 0.507 2.298 -0.905 5.7 15.1 4.7
H -0.820 1.884 -1.875 -11.7 -5.7 0.5
H -2.628 0.722 0.785 -72.9 -46.7 141.1
H -1.167 2.683 1.489 -272.3 568.1 13.3
H -1.548 -0.698 -1.367 44.2 -14.5 26.3
H -0.251 -2.877 -1.413 31.8 23.4 15.6
H 2.412 -1.597 1.506 53.3 -10.6 38.6
H 1.313 0.544 1.880 -24.4 -7.4 -35.4